# Computed bond dissociation enthalpy by substituent (gas phase, 298.15 K, from a machine-learned potential, ±2 kJ/mol)

| substituent | molecule | product | bond dissociation enthalpy (kJ/mol) |
| --- | --- | --- | --- |
| formyl | O=CC(Cl)NC(=O)c1ccccc1 | O=C[C](Cl)NC(=O)c1ccccc1 + [H] | 353 |
| vinyl | C=CC(Cl)NC(=O)c1ccccc1 | C=C[C](Cl)NC(=O)c1ccccc1 + [H] | 358 |
| acetyl | CC(=O)C(Cl)NC(=O)c1ccccc1 | CC(=O)[C](Cl)NC(=O)c1ccccc1 + [H] | 360 |
| phenyl | O=C(NC(Cl)c1ccccc1)c1ccccc1 | O=C(N[C](Cl)c1ccccc1)c1ccccc1 + [H] | 364 |
| ethynyl | C#CC(Cl)NC(=O)c1ccccc1 | C#C[C](Cl)NC(=O)c1ccccc1 + [H] | 370 |
| carbamoyl | NC(=O)C(Cl)NC(=O)c1ccccc1 | NC(=O)[C](Cl)NC(=O)c1ccccc1 + [H] | 371 |
| cyano | N#CC(Cl)NC(=O)c1ccccc1 | N#C[C](Cl)NC(=O)c1ccccc1 + [H] | 371 |
| methoxycarbonyl | COC(=O)C(Cl)NC(=O)c1ccccc1 | COC(=O)[C](Cl)NC(=O)c1ccccc1 + [H] | 373 |
| mercapto | O=C(NC(S)Cl)c1ccccc1 | O=C(N[C](S)Cl)c1ccccc1 + [H] | 381 |
| nitro | O=C(NC(Cl)[N+](=O)[O-])c1ccccc1 | O=C(N[C](Cl)[N+](=O)[O-])c1ccccc1 + [H] | 382 |
| carboxy | O=C(NC(Cl)C(=O)O)c1ccccc1 | O=C(O)[C](Cl)NC(=O)c1ccccc1 + [H] | 383 |
| amino | NC(Cl)NC(=O)c1ccccc1 | N[C](Cl)NC(=O)c1ccccc1 + [H] | 386 |
| hydroxy | O=C(NC(O)Cl)c1ccccc1 | O=C(N[C](O)Cl)c1ccccc1 + [H] | 389 |
| H | O=C(NCCl)c1ccccc1 | O=C(N[CH]Cl)c1ccccc1 + [H] | 395 |
| methylthio | CSC(Cl)NC(=O)c1ccccc1 | CS[C](Cl)NC(=O)c1ccccc1 + [H] | 395 |
| acetamido | CC(=O)NC(Cl)NC(=O)c1ccccc1 | CC(=O)N[C](Cl)NC(=O)c1ccccc1 + [H] | 396 |
| cyclopropyl | O=C(NC(Cl)C1CC1)c1ccccc1 | O=C(N[C](Cl)C1CC1)c1ccccc1 + [H] | 397 |
| ethyl | CCC(Cl)NC(=O)c1ccccc1 | CC[C](Cl)NC(=O)c1ccccc1 + [H] | 398 |
| methyl | CC(Cl)NC(=O)c1ccccc1 | C[C](Cl)NC(=O)c1ccccc1 + [H] | 399 |
| hydroxymethyl | O=C(NC(Cl)CO)c1ccccc1 | O=C(N[C](Cl)CO)c1ccccc1 + [H] | 399 |
| benzyl | O=C(NC(Cl)Cc1ccccc1)c1ccccc1 | O=C(N[C](Cl)Cc1ccccc1)c1ccccc1 + [H] | 399 |
| methylsulfonyl | CS(=O)(=O)C(Cl)NC(=O)c1ccccc1 | CS(=O)(=O)[C](Cl)NC(=O)c1ccccc1 + [H] | 399 |
| isopropyl | CC(C)C(Cl)NC(=O)c1ccccc1 | CC(C)[C](Cl)NC(=O)c1ccccc1 + [H] | 400 |
| dimethylamino | CN(C)C(Cl)NC(=O)c1ccccc1 | CN(C)[C](Cl)NC(=O)c1ccccc1 + [H] | 404 |
| bromo | O=C(NC(Cl)Br)c1ccccc1 | O=C(N[C](Cl)Br)c1ccccc1 + [H] | 406 |
| chloro | O=C(NC(Cl)Cl)c1ccccc1 | O=C(N[C](Cl)Cl)c1ccccc1 + [H] | 406 |
| aminomethyl | NCC(Cl)NC(=O)c1ccccc1 | NC[C](Cl)NC(=O)c1ccccc1 + [H] | 407 |
| methoxy | COC(Cl)NC(=O)c1ccccc1 | CO[C](Cl)NC(=O)c1ccccc1 + [H] | 408 |
| tert-butyl | CC(C)(C)C(Cl)NC(=O)c1ccccc1 | CC(C)(C)[C](Cl)NC(=O)c1ccccc1 + [H] | 413 |
| trifluoromethyl | O=C(NC(Cl)C(F)(F)F)c1ccccc1 | O=C(N[C](Cl)C(F)(F)F)c1ccccc1 + [H] | 418 |
| acetoxy | CC(=O)OC(Cl)NC(=O)c1ccccc1 | CC(=O)O[C](Cl)NC(=O)c1ccccc1 + [H] | 418 |
| fluoro | O=C(NC(F)Cl)c1ccccc1 | O=C(N[C](F)Cl)c1ccccc1 + [H] | 421 |